Electron affinities of radicals (computed, gas phase, 298.15 K, machine-learned potential, ±0.5 kcal/mol)

radical: anion, electron affinity (kcal/mol)
- [NH]CCC(=O)c1cccc(F)c1: [NH-]CCC(=O)c1cccc(F)c1, 31.6
- NC[CH]C(=O)c1cccc(F)c1: NC[CH-]C(=O)c1cccc(F)c1, 53.9
- [NH]CCC(=O)c1cccc(S)c1: [NH-]CCC(=O)c1cccc(S)c1, 34.5
- NC[CH]C(=O)c1cccc(S)c1: NC[CH-]C(=O)c1cccc(S)c1, 51.9
- NCCC(=O)c1cccc([S])c1: NCCC(=O)c1cccc([S-])c1, 60.1
- [NH]Cc1cccc(C(=O)CC(=O)O)c1: [NH-]Cc1cccc(C(=O)CC(=O)O)c1, 38.5
- NCc1cccc(C(=O)[CH]C(=O)O)c1: NCc1cccc(C(=O)[CH-]C(=O)O)c1, 78.7
- NCc1cccc(C(=O)CC([O])=O)c1: NCc1cccc(C(=O)CC(=O)[O-])c1, 90.9